Distorted molecules, calculated positions (bohr), displacements from the relaxed shape (bohr), forces (hartree/bohr, ±0.00018) and work on the way back, half of force times distance (hartree). Atoms in the order of the SMILES, hydrogens last

# N#C/C=C(/O)CCF

14
positions, displacements, forces, work
N 4.147 -4.955 0.859 -0.054 -0.141 0.153 -0.0813 0.1109 -0.1505 0.0171
C 3.067 -3.602 -0.952 0.111 0.048 -0.278 0.0740 -0.1234 0.1584 0.0209
C 1.216 -2.219 -2.341 -0.221 -0.013 0.008 0.1284 -0.0619 -0.0995 0.0142
C -0.001 -0.533 -1.165 0.300 0.038 0.311 -0.1493 0.0718 -0.0524 0.0292
O -1.677 0.683 -2.990 0.029 -0.034 0.178 -0.0033 0.0234 0.0133 -0.0007
C -0.992 -0.437 1.341 -0.158 -0.327 0.075 0.1328 0.0889 0.0379 0.0236
C -0.473 2.387 2.175 0.075 -0.249 0.166 0.0186 0.0595 -0.0703 0.0125
F -2.377 4.015 0.468 0.011 -0.059 -0.286 0.0336 -0.0243 0.0433 0.0053
H 1.764 -2.077 -4.604 0.062 0.364 -0.247 -0.0276 -0.0024 0.0638 0.0092
H -2.790 2.178 -2.456 -0.164 0.149 -0.152 0.0412 -0.0405 0.0057 0.0068
H 0.579 -1.149 2.493 0.138 0.095 0.077 -0.0238 -0.0287 0.0148 0.0024
H -2.856 -0.434 1.564 -0.092 0.275 -0.122 -0.0767 -0.0316 0.0123 0.0016
H 1.589 3.402 1.576 0.304 0.006 0.108 -0.0583 -0.0378 0.0153 0.0081
H -0.905 2.972 4.064 -0.053 0.077 0.041 -0.0083 -0.0040 0.0080 -0.0002

Sum of the work: 0.1500 hartree. Energy above the relaxed shape: 0.1673 hartree

# CC(=O)NC=C=CCc1ccc(F)cc1

27
positions, displacements, forces, work
C -3.107 10.396 -1.386 0.000 0.000 0.000 0.0001 0.0002 -0.0004 0.0000
C -3.812 7.637 -1.344 0.000 0.000 0.000 0.0007 0.0005 0.0000 0.0000
O -5.992 6.924 -1.251 0.000 0.000 0.000 -0.0009 -0.0003 0.0000 0.0000
N -1.820 5.988 -1.406 0.000 0.000 0.000 0.0006 0.0002 0.0000 0.0000
C -2.181 3.365 -1.369 0.000 0.000 0.000 -0.0003 -0.0003 0.0000 0.0000
C -0.331 1.718 -1.384 0.000 0.000 0.000 0.0003 -0.0002 -0.0003 0.0000
C 1.480 0.033 -1.369 0.000 0.000 0.000 -0.0002 0.0006 0.0005 0.0000
C 2.622 -1.057 1.005 0.000 0.000 0.000 0.0006 -0.0003 -0.0004 0.0000
C 2.154 -3.865 1.193 0.000 0.000 0.000 0.0000 0.0004 -0.0001 0.0000
C -0.294 -4.773 1.571 0.000 0.000 0.000 -0.0011 -0.0003 0.0002 0.0000
C -0.776 -7.347 1.724 0.000 0.000 0.000 0.0007 0.0100 -0.0005 0.0000
C 1.231 -9.007 1.479 0.000 0.000 0.000 0.0168 0.0934 -0.0052 0.0000
F 0.815 -11.304 1.612 0.035 0.199 -0.012 -0.0203 -0.1128 0.0065 0.0116
C 3.677 -8.185 1.095 0.000 0.000 0.000 0.0028 0.0090 -0.0009 0.0000
C 4.119 -5.596 0.953 0.000 0.000 0.000 0.0004 -0.0001 0.0002 0.0000
H -1.092 10.716 -1.642 0.000 0.000 0.000 -0.0001 -0.0001 0.0001 0.0000
H -3.707 11.250 0.384 0.000 0.000 0.000 -0.0001 0.0000 0.0002 0.0000
H -4.142 11.308 -2.908 0.000 0.000 0.000 0.0001 -0.0001 0.0002 0.0000
H -0.049 6.666 -1.470 0.000 0.000 0.000 -0.0003 -0.0002 -0.0001 0.0000
H -4.149 2.818 -1.338 0.000 0.000 0.000 0.0001 0.0000 0.0000 0.0000
H 2.195 -0.697 -3.148 0.000 0.000 0.000 -0.0001 -0.0001 -0.0001 0.0000
H 4.657 -0.714 1.004 0.000 0.000 0.000 -0.0004 0.0001 0.0001 0.0000
H 1.827 -0.090 2.640 0.000 0.000 0.000 0.0000 0.0002 0.0001 0.0000
H -1.843 -3.448 1.741 0.000 0.000 0.000 0.0002 0.0004 0.0000 0.0000
H -2.660 -8.073 2.025 0.000 0.000 0.000 0.0002 -0.0003 0.0000 0.0000
H 5.187 -9.545 0.915 0.000 0.000 0.000 -0.0001 -0.0003 0.0001 0.0000
H 6.026 -4.921 0.660 0.000 0.000 0.000 0.0005 0.0004 -0.0001 0.0000

Sum of the work: 0.0116 hartree. Energy above the relaxed shape: 0.0103 hartree

# Cc1ccc(NCC(=O)O)cc1

23
positions, displacements, forces, work
C 3.636 -6.844 -1.032 0.073 -0.118 0.136 0.0462 0.1137 -0.1039 0.0121
C 2.111 -4.591 -0.694 0.040 -0.264 0.186 -0.0080 0.1039 -0.0022 0.0141
C -0.681 -4.345 -0.811 -0.110 0.019 0.101 0.1837 0.0376 0.0101 0.0092
C -1.768 -2.234 -0.566 0.203 -0.063 0.103 -0.1582 0.0784 0.0063 0.0182
C -0.699 0.094 -0.291 0.071 -0.078 0.083 0.0727 0.0338 -0.0060 -0.0010
N -2.046 2.223 -0.418 0.175 -0.133 -0.208 -0.0485 0.1013 0.0501 0.0162
C -1.263 4.574 1.069 -0.131 -0.037 0.240 0.1824 -0.0477 -0.0876 0.0216
C -2.979 6.459 1.674 0.224 0.063 0.070 -0.1594 -0.1901 -0.0190 0.0245
O -5.268 5.883 1.763 0.142 0.015 0.038 0.0133 0.0255 0.0097 -0.0013
O -1.996 8.404 1.842 0.281 -0.277 -0.360 -0.0035 0.2693 0.0650 0.0495
C 1.880 0.416 -0.419 0.016 0.185 -0.083 -0.1119 -0.3041 -0.0288 0.0278
C 3.302 -2.245 -0.695 0.057 -0.245 -0.104 -0.0284 0.0887 0.0181 0.0126
H 2.923 -7.371 -2.778 -0.246 0.262 0.198 0.0018 -0.0303 -0.0400 0.0082
H 5.663 -6.396 -1.127 0.080 -0.046 -0.051 -0.0109 -0.0053 0.0024 0.0004
H 3.165 -7.995 0.174 0.065 0.085 -0.140 -0.0371 -0.1322 0.1279 0.0158
H -1.372 -5.921 -0.853 0.178 0.225 0.279 -0.0982 -0.1689 -0.0097 0.0291
H -4.133 -2.026 -0.588 -0.118 0.220 0.121 0.0658 -0.0143 -0.0001 0.0055
H -3.737 2.361 0.373 0.289 0.265 0.031 -0.0385 -0.0337 -0.0063 0.0101
H 0.095 5.760 -0.488 0.015 0.180 0.042 -0.0305 -0.0295 0.0327 0.0022
H 0.478 4.400 2.459 0.452 0.145 -0.055 -0.0438 -0.0088 -0.0141 0.0101
H -4.058 9.689 2.575 -0.362 -0.011 -0.152 0.0758 -0.0453 -0.0290 0.0113
H 2.910 1.722 -0.201 0.051 -0.280 -0.068 0.1335 0.1913 0.0255 0.0242
H 5.263 -1.556 -0.745 -0.025 0.347 -0.183 0.0017 -0.0336 -0.0010 0.0058

Sum of the work: 0.3261 hartree. Energy above the relaxed shape: 0.3399 hartree

# N/C=C/C(=O)COc1ccccc1

24
positions, displacements, forces, work
N 4.716 3.460 -4.702 0.134 0.023 -0.027 -0.1024 0.0103 0.0002 0.0067
C 4.572 2.880 -2.262 0.078 -0.060 -0.097 -0.0281 0.0115 0.0622 0.0045
C 2.439 2.887 -0.582 0.042 -0.012 0.130 -0.0290 0.0327 -0.2052 0.0141
C 2.479 2.351 1.787 -0.180 -0.029 -0.186 0.0961 -0.0237 0.1739 0.0245
O 4.623 2.167 2.944 -0.045 0.131 -0.113 -0.0373 -0.0058 -0.0113 -0.0011
C 0.289 2.321 3.599 0.039 -0.012 0.042 -0.0241 0.0292 -0.0448 0.0016
O -2.038 1.935 2.057 -0.041 0.029 -0.121 0.0287 0.0769 0.0546 0.0028
C -2.334 -0.290 1.239 0.048 0.191 -0.041 -0.0192 -0.1472 -0.0403 0.0137
C -0.662 -2.553 1.543 0.021 -0.084 -0.028 0.0476 0.1738 0.0610 0.0077
C -1.261 -4.677 0.600 0.025 0.153 0.031 -0.0044 -0.1619 -0.0503 0.0132
C -3.493 -5.108 -0.750 0.046 0.111 -0.039 -0.0269 -0.0183 -0.0143 0.0014
C -5.244 -3.153 -1.139 -0.024 0.059 -0.143 0.0516 -0.0294 0.0248 0.0033
C -4.617 -0.888 -0.046 0.034 -0.033 -0.035 0.0381 0.0085 0.0130 -0.0003
H 2.873 3.583 -5.599 -0.100 0.072 0.073 0.0543 -0.0031 0.0131 0.0023
H 6.195 2.999 -5.662 0.028 -0.078 -0.022 0.0294 -0.0081 -0.0230 -0.0010
H 6.343 2.733 -1.294 0.043 0.138 -0.027 0.0100 -0.0103 0.0022 0.0005
H 0.497 3.243 -1.437 -0.036 0.037 0.054 0.0274 -0.0058 0.0056 0.0004
H 0.394 0.956 5.057 -0.097 -0.001 -0.016 0.0052 -0.0156 0.0097 0.0003
H 0.287 4.251 4.448 0.258 0.053 0.045 -0.0116 -0.0155 -0.0083 0.0021
H 1.219 -2.145 2.480 0.125 0.073 -0.059 -0.0246 -0.0145 -0.0108 0.0017
H 0.075 -6.496 0.775 0.037 -0.128 -0.025 -0.0288 0.0472 -0.0005 0.0035
H -4.041 -7.035 -1.418 -0.054 0.023 0.059 0.0125 0.0186 0.0059 -0.0001
H -6.930 -3.597 -2.079 0.056 -0.110 -0.092 -0.0223 0.0044 -0.0104 0.0004
H -5.808 0.604 -0.109 0.129 -0.117 0.094 -0.0424 0.0462 -0.0069 0.0058

Sum of the work: 0.1081 hartree. Energy above the relaxed shape: 0.1050 hartree

# CCCC(=O)/C=C(\O)[S@@](C)=O

23
positions, displacements, forces, work
C -4.857 1.465 3.838 0.107 -0.217 0.336 -0.0820 0.1748 -0.1087 0.0416
C -3.807 -0.849 4.268 0.075 0.020 -0.010 -0.1251 -0.1144 0.0776 0.0062
C -1.402 -1.154 3.556 -0.287 -0.010 0.003 0.2040 0.0275 -0.0589 0.0295
C -0.773 -1.415 0.459 -0.100 -0.058 -0.288 0.0966 0.0554 0.1903 0.0338
O -2.434 -1.883 -0.770 -0.021 0.036 -0.062 -0.1494 -0.0476 -0.1313 -0.0048
C 1.779 -0.898 -0.259 -0.097 0.041 -0.065 -0.0111 0.0029 -0.0080 -0.0009
C 2.324 -0.924 -2.697 0.007 0.228 -0.001 -0.0485 -0.0539 -0.0352 0.0063
O 0.563 -1.854 -4.491 -0.061 -0.109 -0.050 0.0331 0.0313 0.0237 0.0033
S 5.484 -0.700 -3.546 0.016 0.049 0.363 -0.1200 -0.0944 -0.2271 0.0445
C 4.492 1.761 -5.858 -0.177 -0.208 -0.068 0.2039 0.1100 0.1803 0.0356
O 6.678 0.319 -1.608 -0.361 0.187 0.169 0.1252 0.1085 0.1923 -0.0038
H -4.673 2.017 1.323 0.169 0.077 -0.142 -0.0095 -0.0159 0.0699 0.0064
H -3.797 3.314 4.529 0.136 0.095 0.118 -0.0197 -0.0448 -0.0024 0.0036
H -7.128 1.762 4.199 -0.185 -0.084 0.158 0.0619 -0.0111 -0.0048 0.0056
H -5.075 -2.559 3.369 -0.115 -0.173 -0.032 0.0257 0.0416 0.0199 0.0054
H -4.175 -1.002 6.402 -0.127 0.103 0.083 0.0155 -0.0167 -0.0215 0.0027
H 0.017 0.521 4.211 0.010 0.087 -0.059 -0.0366 -0.0262 -0.0151 0.0009
H -0.233 -2.648 4.279 0.060 0.200 -0.108 -0.0067 -0.0201 0.0102 0.0028
H 3.193 -0.424 1.016 -0.231 0.028 -0.026 0.0183 0.0082 0.0240 0.0023
H -1.066 -1.795 -3.552 -0.090 0.191 -0.071 0.0088 -0.0068 -0.0072 0.0008
H 4.055 3.485 -4.486 -0.014 0.017 0.032 -0.0043 -0.0366 -0.0285 0.0007
H 3.336 1.433 -7.058 0.158 -0.018 0.047 -0.1520 -0.0499 -0.1468 0.0150
H 6.343 2.579 -6.709 -0.032 0.069 0.089 -0.0283 -0.0219 0.0072 0.0000

Sum of the work: 0.2377 hartree. Energy above the relaxed shape: 0.2323 hartree